Conformers (computed, isolated molecules, atoms numbered as in the SMILES, hydrogens last, ±0.1 kcal/mol)

C=CCN(C)C(=O)CC1CCC1:

conformer: shape, relative energy (kcal/mol)
1: C1-C2-C3-N4 8°; C2-C3-N4-C5 85°; C3-N4-C6-O7 175°; N4-C6-C8-C9 169°; C6-C8-C9-C10 -70°, 0.00
2: C1-C2-C3-N4 7°; C2-C3-N4-C5 84°; C3-N4-C6-O7 177°; N4-C6-C8-C9 172°; C6-C8-C9-C10 -69°, 0.06
3: C1-C2-C3-N4 6°; C2-C3-N4-C5 84°; C3-N4-C6-O7 174°; N4-C6-C8-C9 178°; C6-C8-C9-C10 176°, 0.25
4: C1-C2-C3-N4 118°; C2-C3-N4-C5 -76°; C3-N4-C6-O7 6°; N4-C6-C8-C9 -174°; C6-C8-C9-C10 176°, 0.65
5: C1-C2-C3-N4 117°; C2-C3-N4-C5 -75°; C3-N4-C6-O7 7°; N4-C6-C8-C9 178°; C6-C8-C9-C10 -70°, 0.68

C=CCN(C)C(=O)C[C@@H]1CO1:

1: C1-C2-C3-N4 7°; C2-C3-N4-C5 88°; C3-N4-C6-O7 -176°; N4-C6-C8-C9 -95°; C6-C8-C9-C10 155°, 0.00
2: C1-C2-C3-N4 7°; C2-C3-N4-C5 84°; C3-N4-C6-O7 174°; N4-C6-C8-C9 175°; C6-C8-C9-C10 -95°, 0.69
3: C1-C2-C3-N4 -118°; C2-C3-N4-C5 80°; C3-N4-C6-O7 -176°; N4-C6-C8-C9 -94°; C6-C8-C9-C10 155°, 1.23
4: C1-C2-C3-N4 -132°; C2-C3-N4-C5 -94°; C3-N4-C6-O7 173°; N4-C6-C8-C9 95°; C6-C8-C9-C10 24°, 1.25
5: C1-C2-C3-N4 -118°; C2-C3-N4-C5 79°; C3-N4-C6-O7 1°; N4-C6-C8-C9 173°; C6-C8-C9-C10 -96°, 1.30

C=CCN(C)C(=O)CCC:

1: C1-C2-C3-N4 8°; C2-C3-N4-C5 85°; C3-N4-C6-O7 178°; N4-C6-C8-C9 166°; C6-C8-C9-C10 -70°, 0.00
2: C1-C2-C3-N4 7°; C2-C3-N4-C5 83°; C3-N4-C6-O7 175°; N4-C6-C8-C9 176°; C6-C8-C9-C10 -179°, 0.27
3: C1-C2-C3-N4 116°; C2-C3-N4-C5 -75°; C3-N4-C6-O7 7°; N4-C6-C8-C9 -172°; C6-C8-C9-C10 72°, 0.68
4: C1-C2-C3-N4 7°; C2-C3-N4-C5 84°; C3-N4-C6-O7 176°; N4-C6-C8-C9 -87°; C6-C8-C9-C10 -177°, 0.75
5: C1-C2-C3-N4 -116°; C2-C3-N4-C5 75°; C3-N4-C6-O7 -6°; N4-C6-C8-C9 178°; C6-C8-C9-C10 180°, 0.76